## Heats of reaction (calculated, isolated molecules, 298.15 K, ±0.03 eV)

reaction: heat of reaction (eV) | Gibbs energy of reaction (eV)
CCCC1CC1 + CN -> NCCCC1CC1 + C: -0.190 | -0.114
NCCCC1(Cl)CC1 + Cl -> NCCCC1CC1 + ClCl: 1.372 | 1.306
CCCCCCN -> NCCCC1CC1 + [H][H]: 1.554 | 1.218
CC(C)CCCN -> NCCCC1CC1 + [H][H]: 1.619 | 1.276
CC(C)C1COC([N+](=O)[O-])C1Cl + Cl -> CC(C)C1COC([N+](=O)[O-])C1 + ClCl: 1.202 | 1.165
CC(C)C1CC([N+](=O)[O-])OC1Cl + Cl -> CC(C)C1COC([N+](=O)[O-])C1 + ClCl: 1.297 | 1.252
CC(C)C1COC(N)C1 + 2 O -> CC(C)C1COC([N+](=O)[O-])C1 + 3 [H][H]: 4.593 | 4.460
CC + CCC1COC([N+](=O)[O-])C1 -> CC(C)C1COC([N+](=O)[O-])C1 + C: -0.196 | -0.140
CCc1ccc(N)cc1 + COCO -> COC(O)Cc1ccc(N)cc1 + C: -0.418 | -0.298
COC(O)Cc1ccc(N)c(Cl)c1 + Cl -> COC(O)Cc1ccc(N)cc1 + ClCl: 1.330 | 1.294
COC=Cc1ccc(N)cc1 + O -> COC(O)Cc1ccc(N)cc1: -0.625 | -0.134
COC(=O)Cc1ccc(N)cc1 + [H][H] -> COC(O)Cc1ccc(N)cc1: -0.151 | 0.240
C#C + Cc1cccc([Si](C)(C)C)c1 -> C#Cc1cccc([Si](C)(C)C)c1 + C: -0.361 | -0.330
C=Cc1cccc([Si](C)(C)C)c1 -> C#Cc1cccc([Si](C)(C)C)c1 + [H][H]: 1.764 | 1.387
C#Cc1cc(Cl)cc([Si](C)(C)C)c1 + Cl -> C#Cc1cccc([Si](C)(C)C)c1 + ClCl: 1.275 | 1.253
C#Cc1ccc([N+](=O)[O-])c([Si](C)(C)C)c1 + O -> C#Cc1cccc([Si](C)(C)C)c1 + O[N+](=O)[O-]: 1.296 | 1.215